Computed proton affinities (gas phase, 298.15 K, machine-learned potential, ±0.02 eV):

C=C(C)CC=NC:

ion formed	atom	proton affinity (eV)
C=C(C)CC=[NH+]C	N	9.855

C=CC(S)SC#N:

ion formed	atom	proton affinity (eV)
C=CC(S)SC#[NH+]	N	8.363
C=CC([SH2+])SC#N	S	7.810

C=C(NC(C)=O)C1CO1:

ion formed	atom	proton affinity (eV)
C=C(NC(C)=[OH+])C1CO1	O	9.158

COOC(=O)CC(N)=O:

ion formed	atom	proton affinity (eV)
COOC(=O)CC(N)=[OH+]	O	9.160

O=CC(=O)C=O:

ion formed	atom	proton affinity (eV)
O=CC(=O)C=[OH+]	O	7.616
O=CC(=[OH+])C=O	O	7.341

OCNc1ccccc1:

ion formed	atom	proton affinity (eV)
OC[NH2+]c1ccccc1	N	9.332